**Tautomers (computed, isolated molecules, 298.15 K, machine-learned potential, ±1.9 kJ/mol)**

tautomer A: tautomer B | ΔH (A to B) (kJ/mol) | ΔG (A to B) (kJ/mol) | B at equilibrium (%)
NC(=O)N1CC(Cl)CC1=O: N=C(O)N1CC(Cl)C=C1O | 160.9 | 161.0 | <1
NC(=O)N1CC(Cl)CC1=O: N=C(O)N1CC(Cl)CC1=O | 63.1 | 65.4 | <1
NC(=O)N1CC(Cl)CC1=O: NC(=O)N1CC(Cl)C=C1O | 87.0 | 87.5 | <1